# Effects of one substituent, computed (isolated molecules, 298.15 K, ±2 kJ/mol)

## Bond dissociation enthalpy

substituent	molecule	product	bond dissociation enthalpy (kJ/mol)
amino	CSc1cc2ccc(N)cc2o1	CSc1cc2c[c]c(N)cc2o1 + [H]	476
methoxycarbonyl	COC(=O)c1ccc2cc(SC)oc2c1	COC(=O)c1[c]cc2cc(SC)oc2c1 + [H]	478
dimethylamino	CSc1cc2ccc(N(C)C)cc2o1	CSc1cc2c[c]c(N(C)C)cc2o1 + [H]	467
ethyl	CCc1ccc2cc(SC)oc2c1	CCc1[c]cc2cc(SC)oc2c1 + [H]	473
tert-butyl	CSc1cc2ccc(C(C)(C)C)cc2o1	CSc1cc2c[c]c(C(C)(C)C)cc2o1 + [H]	467

substituent	molecule	product	bond dissociation enthalpy (kJ/mol)
vinyl	C=Cc1cccc(C(=O)O)c1	C=Cc1[c]ccc(C(=O)O)c1 + [H]	470
isopropyl	CC(C)c1cccc(C(=O)O)c1	CC(C)c1[c]ccc(C(=O)O)c1 + [H]	469
chloromethyl	O=C(O)c1cccc(CCl)c1	O=C(O)c1cc[c]c(CCl)c1 + [H]	474
methyl	Cc1cccc(C(=O)O)c1	Cc1[c]ccc(C(=O)O)c1 + [H]	471
methylthio	CSc1cccc(C(=O)O)c1	CSc1[c]ccc(C(=O)O)c1 + [H]	474

## Loss of hydrogen bromide

substituent	molecule	product	reaction enthalpy (kJ/mol)
trimethylsilyl	C[Si](C)(C)CCC(Br)c1cccs1	C[Si](C)(C)CC=Cc1cccs1 + Br	51
propargyl	C#CCCCC(Br)c1cccs1	C#CCCC=Cc1cccs1 + Br	57
vinyl	C=CCCC(Br)c1cccs1	C=CCC=Cc1cccs1 + Br	59
methylthio	CSCCC(Br)c1cccs1	CSCC=Cc1cccs1 + Br	54
4-methoxyphenyl	COc1ccc(CCC(Br)c2cccs2)cc1	COc1ccc(CC=Cc2cccs2)cc1 + Br	60